Isomers (calculated, gas phase, 298.15 K, ±0.013 eV)

C13H21NO4S:

isomer,ΔH relative to the lowest isomer listed (eV)
CO[C@@]1(C=O)C[C@@]23C[C@H](CN)[C@H](O)S[C@H]2CO[C@]31C,0.000
CO[C@@]1(C=O)C[C@@]23C[C@@H](CN)[C@H](O)S[C@H]2CO[C@]31C,0.134
CO[C@@]1(C=O)C[C@@]23C[C@@H](CN)[C@@H](O)S[C@H]2CO[C@]31C,0.186
CO[C@@]1(C=O)C[C@]23C[C@@H](CN)[C@H](O)S[C@@H]2CO[C@]31C,3.312

C11H13NS:

isomer,ΔH relative to the lowest isomer listed (eV)
c1cnc2c(c1)C[C@@H]1SC[C@@H]1CC2,0.000
c1cnc2c(c1)C[C@@H]1SC[C@H]1CC2,0.012

C17H29NO3S:

isomer,ΔH relative to the lowest isomer listed (eV)
CO[C@@H]1CCC[C@@H]2CC[C@@H](C(=O)O[C@H]3CCC[C@H](SC)N3)[C@H]21,0.000
CO[C@@H]1CCC[C@@H]2CC[C@@H](C(=O)O[C@H]3CCC[C@H](SC)N3)[C@@H]21,0.126
CO[C@@H]1CCC[C@@H]2CC[C@@H](C(=O)O[C@@H]3CCC[C@H](SC)N3)[C@H]21,0.173
CO[C@@H]1CCC[C@@H]2CC[C@H](C(=O)O[C@@H]3CCC[C@H](SC)N3)[C@H]21,0.178